**Enthalpies of homolysis (computed, gas phase, 298.15 K, from a machine-learned potential, ±0.02 eV)**

**O=C(CS)OCS**

bond: radicals formed; enthalpy of homolysis (eV)
- C-S: [CH2]C(=O)OCS + [SH] (sulfanyl radical); 2.988
- C-S: [CH2]OC(=O)CS + [SH] (sulfanyl radical); 3.238
- C-O: [O]C(=O)CS + [CH2]S; 3.611
- C-H: O=C([CH]S)OCS + [H] (hydrogen atom); 3.634
- C-C: O=[C]OCS + [CH2]S; 3.734
- S-H: O=C(C[S])OCS + [H] (hydrogen atom); 3.809
- S-H: O=C(CS)OC[S] + [H] (hydrogen atom); 3.811
- C-H: O=C(CS)O[CH]S + [H] (hydrogen atom); 4.218
- C-O: O=[C]CS + [O]CS; 4.269

**O=C(CS)OC[N+](=O)[O-]**

- C-N: [CH2]OC(=O)CS + O=[N+][O-]; 2.535
- C-S: [CH2]C(=O)OC[N+](=O)[O-] + [SH] (sulfanyl radical); 2.971
- C-H: O=C([CH]S)OC[N+](=O)[O-] + [H] (hydrogen atom); 3.618
- C-O: [O]C(=O)CS + [CH2][N+](=O)[O-]; 3.777
- S-H: O=C(C[S])OC[N+](=O)[O-] + [H] (hydrogen atom); 3.802
- C-C: O=[C]OC[N+](=O)[O-] + [CH2]S; 3.838
- C-O: O=[C]CS + [O]C[N+](=O)[O-]; 4.233
- C-H: O=C(CS)O[CH][N+](=O)[O-] + [H] (hydrogen atom); 4.245

**O=C(C[N+](=O)[O-])OCBr**

- C-N: [CH2]C(=O)OCBr + O=[N+][O-]; 2.186
- C-Br: [CH2]OC(=O)C[N+](=O)[O-] + [Br] (bromine atom); 2.939
- C-C: O=[C]OCBr + [CH2][N+](=O)[O-]; 3.822
- C-O: [O]C(=O)C[N+](=O)[O-] + [CH2]Br; 3.862
- C-O: O=[C]C[N+](=O)[O-] + [O]CBr; 4.142
- C-H: O=C([CH][N+](=O)[O-])OCBr + [H] (hydrogen atom); 4.293
- C-H: O=C(C[N+](=O)[O-])O[CH]Br + [H] (hydrogen atom); 4.340

**O=C(C[N+](=O)[O-])OCC1CC1**

- C-N: [CH2]C(=O)OCC1CC1 + O=[N+][O-]; 2.273
- C-C: O=[C]OCC1CC1 + [CH2][N+](=O)[O-]; 3.828
- C-O: [O]C(=O)C[N+](=O)[O-] + [CH2]C1CC1; 3.955
- C-H: O=C(C[N+](=O)[O-])O[CH]C1CC1 + [H] (hydrogen atom); 4.190
- C-H: O=C([CH][N+](=O)[O-])OCC1CC1 + [H] (hydrogen atom); 4.302
- C-C: [CH2]OC(=O)C[N+](=O)[O-] + [CH]1CC1; 4.354
- C-O: O=[C]C[N+](=O)[O-] + [O]CC1CC1; 4.366
- C-H: O=C(C[N+](=O)[O-])OC[C]1CC1 + [H] (hydrogen atom); 4.665
- C-H: O=C(C[N+](=O)[O-])OCC1[CH]C1 + [H] (hydrogen atom); 4.741

**O=C(C[N+](=O)[O-])OCCO**

- C-N: [CH2]C(=O)OCCO + O=[N+][O-]; 2.273
- C-C: [CH2]OC(=O)C[N+](=O)[O-] + [CH2]O; 3.853
- C-C: O=[C]OCCO + [CH2][N+](=O)[O-]; 3.856
- C-H: O=C(C[N+](=O)[O-])OC[CH]O + [H] (hydrogen atom); 4.005
- C-O: [O]C(=O)C[N+](=O)[O-] + [CH2]CO; 4.102
- C-O: [CH2]COC(=O)C[N+](=O)[O-] + [OH] (hydroxyl radical); 4.166
- C-H: O=C([CH][N+](=O)[O-])OCCO + [H] (hydrogen atom); 4.295
- C-H: O=C(C[N+](=O)[O-])O[CH]CO + [H] (hydrogen atom); 4.360
- C-O: O=[C]C[N+](=O)[O-] + [O]CCO; 4.372
- O-H: [O]CCOC(=O)C[N+](=O)[O-] + [H] (hydrogen atom); 4.667

**O=C(C[N+](=O)[O-])OCCc1ccccc1**

- C-N: [CH2]C(=O)OCCc1ccccc1 + O=[N+][O-]; 2.278
- C-C: [CH2]OC(=O)C[N+](=O)[O-] + [CH2]c1ccccc1 (benzyl radical); 3.453
- C-C: O=[C]OCCc1ccccc1 + [CH2][N+](=O)[O-]; 3.852
- C-H: O=C(C[N+](=O)[O-])OC[CH]c1ccccc1 + [H] (hydrogen atom); 3.886
- C-O: [O]C(=O)C[N+](=O)[O-] + [CH2]Cc1ccccc1; 4.108
- C-H: O=C([CH][N+](=O)[O-])OCCc1ccccc1 + [H] (hydrogen atom); 4.329
- C-H: O=C(C[N+](=O)[O-])O[CH]Cc1ccccc1 + [H] (hydrogen atom); 4.342
- C-O: O=[C]C[N+](=O)[O-] + [O]CCc1ccccc1; 4.393
- C-C: [CH2]COC(=O)C[N+](=O)[O-] + [c]1ccccc1 (phenyl radical); 4.532
- C-H: O=C(C[N+](=O)[O-])OCCc1c[c]ccc1 + [H] (hydrogen atom); 4.894
- C-H: O=C(C[N+](=O)[O-])OCCc1cc[c]cc1 + [H] (hydrogen atom); 4.896
- C-H: O=C(C[N+](=O)[O-])OCCc1[c]cccc1 + [H] (hydrogen atom); 4.904